**Deprotonation enthalpies of C#CCCC(=O)OCC=C (computed, isolated molecules, 298.15 K, from a machine-learned potential, ±0.02 eV)**

ion formed: atom; deprotonation enthalpy (eV)
C#CC[CH-]C(=O)OCC=C: C; 15.830
[C-]#CCCC(=O)OCC=C: C; 16.357